Geometry (computed, gas phase, Å, at the energy minimum):

22
C8H12ClP
C 0.8629 -0.7757 -1.4768
H 0.9471 -0.1513 1.9287
H -1.0679 -2.4068 2.1829
H 1.8484 1.9411 1.1449
P -1.3462 -1.3133 0.0256
H -3.0418 0.3899 -0.0588
C 1.3694 0.3788 -1.9147
C 1.0142 0.0310 0.8639
C -1.9588 0.4006 -0.1805
H 0.9198 -2.0050 0.2554
C 1.5221 1.1903 0.4377
C -1.5850 -1.5120 1.8372
H -1.5221 1.0928 0.5393
H 2.6646 1.9247 -1.2098
H -1.7331 0.7543 -1.1853
C 1.6773 1.5157 -1.0057
Cl 0.5794 2.9217 -1.4212
H 0.6524 -1.5690 -2.1832
H 1.5722 0.5261 -2.9669
C 0.5151 -1.0333 -0.0483
H -1.2408 -0.6504 2.4090
H -2.6492 -1.6501 2.0266
SMILES: CP(C)[C@H]1C=C[C@@H](Cl)C=C1